## Computed proton affinities (gas phase, 298.15 K, ±2 kJ/mol)

### CS(=O)(=O)c1cc(Br)no1

ion formed: atom; proton affinity (kJ/mol)
CS(=O)(=O)c1cc(Br)[nH+]o1: N; 815.0
CS(=O)(=[OH+])c1cc(Br)no1: O; 775.7

### CS(=O)(=O)c1cc(C(=O)O)no1

CS(=O)(=O)c1cc(C(=O)O)[nH+]o1: N; 806.2
CS(=O)(=O)c1cc(C(O)=[OH+])no1: O; 778.0
CS(=O)(=[OH+])c1cc(C(=O)O)no1: O; 768.4
CS(=O)(=O)c1cc(C(=O)[OH2+])no1: O; 697.3

### CS(=O)(=O)c1cc(C(=O)O)on1

CS(=O)(=O)c1cc(C(=O)O)o[nH+]1: N; 804.3
CS(=O)(=[OH+])c1cc(C(=O)O)on1: O; 777.3
CS(=O)(=O)c1cc(C(O)=[OH+])on1: O; 763.7
CS(=O)(=O)c1cc(C(=O)[OH2+])on1: O; 675.5

### CS(=O)(=O)c1cc(C=O)no1

CS(=O)(=O)c1cc(C=O)[nH+]o1: N; 791.1
CS(=O)(=[OH+])c1cc(C=O)no1: O; 763.3
CS(=O)(=O)c1cc(C=[OH+])no1: O; 750.2

### CS(=O)(=O)c1cc(CO)no1

CS(=O)(=O)c1cc(CO)[nH+]o1: N; 849.6
CS(=O)(=[OH+])c1cc(CO)no1: O; 789.3
CS(=O)(=O)c1cc(C[OH2+])no1: O; 765.5

### CS(=O)(=O)c1cc(Cc2ccccc2)on1

CS(=O)(=O)c1cc(Cc2ccccc2)o[nH+]1: N; 853.2
CS(=O)(=[OH+])c1cc(Cc2ccccc2)on1: O; 811.5

### CS(=O)(=O)c1cc(F)no1

CS(=O)(=O)c1cc(F)[nH+]o1: N; 785.6
CS(=O)(=[OH+])c1cc(F)no1: O; 758.4

### CS(=O)(=O)c1cc(O)no1

CS(=O)(=O)c1cc(O)[nH+]o1: N; 822.1
CS(=O)(=[OH+])c1cc(O)no1: O; 778.5
CS(=O)(=O)c1cc([OH2+])no1: O; 647.6